## Conformers (calculated, isolated molecules, atoms numbered as in the SMILES, hydrogens last, ±0.1 kcal/mol)

### CS[C@H]1CCN[C@H](CN[C@]23CCC[C@H]2[C@@H](B(O)O)CCCN3)C1

{"conformer": "1", "shape": "C1-S2-C3-C4 -61°; N6-C7-C8-N9 58°; C7-C8-N9-C10 -167°; C8-N9-C10-C11 60°; C14-C15-B16-O17 -37°; S2 on C3 equatorial; C8 on C7 axial", "delta_e_kcal_per_mol": 0.00}
{"conformer": "2", "shape": "C1-S2-C3-C4 180°; N6-C7-C8-N9 179°; C7-C8-N9-C10 -171°; C8-N9-C10-C11 61°; C14-C15-B16-O17 119°", "delta_e_kcal_per_mol": 2.48}
{"conformer": "3", "shape": "C1-S2-C3-C4 170°; N6-C7-C8-N9 -73°; C7-C8-N9-C10 -161°; C8-N9-C10-C11 -57°; C14-C15-B16-O17 -93°; S2 on C3 equatorial; C8 on C7 axial", "delta_e_kcal_per_mol": 3.40}
{"conformer": "4", "shape": "C1-S2-C3-C4 -68°; N6-C7-C8-N9 -62°; C7-C8-N9-C10 -154°; C8-N9-C10-C11 61°; C14-C15-B16-O17 -27°", "delta_e_kcal_per_mol": 6.12}

### COC(O)(CC=O)OC

{"conformer": "1", "shape": "C1-O2-C3-O4 -45°; O2-C3-O4-H13 170°; O2-C3-C5-C6 -177°; C3-C5-C6-O7 29°; O2-C3-O8-C9 61°; hydrogen bond O4-H···O7 1.91 Å", "delta_e_kcal_per_mol": 0.00}
{"conformer": "2", "shape": "C1-O2-C3-O4 -180°; O2-C3-O4-H13 -18°; O2-C3-C5-C6 -47°; C3-C5-C6-O7 126°; O2-C3-O8-C9 62°", "delta_e_kcal_per_mol": 0.56}
{"conformer": "3", "shape": "C1-O2-C3-O4 178°; O2-C3-O4-H13 -13°; O2-C3-C5-C6 -175°; C3-C5-C6-O7 -143°; O2-C3-O8-C9 62°", "delta_e_kcal_per_mol": 1.48}
{"conformer": "4", "shape": "C1-O2-C3-O4 180°; O2-C3-O4-H13 -13°; O2-C3-C5-C6 -167°; C3-C5-C6-O7 147°; O2-C3-O8-C9 63°", "delta_e_kcal_per_mol": 1.53}
{"conformer": "5", "shape": "C1-O2-C3-O4 -179°; O2-C3-O4-H13 -10°; O2-C3-C5-C6 86°; C3-C5-C6-O7 -120°; O2-C3-O8-C9 61°", "delta_e_kcal_per_mol": 1.82}

### C=CCCCOC(F)(F)F

{"conformer": "1", "shape": "C1-C2-C3-C4 -116°; C2-C3-C4-C5 64°; C3-C4-C5-O6 64°; C4-C5-O6-C7 -176°; C5-O6-C7-F8 -180°", "delta_e_kcal_per_mol": 0.00}
{"conformer": "2", "shape": "C1-C2-C3-C4 -118°; C2-C3-C4-C5 -180°; C3-C4-C5-O6 63°; C4-C5-O6-C7 -177°; C5-O6-C7-F8 60°", "delta_e_kcal_per_mol": 0.58}
{"conformer": "3", "shape": "C1-C2-C3-C4 -118°; C2-C3-C4-C5 -175°; C3-C4-C5-O6 -63°; C4-C5-O6-C7 179°; C5-O6-C7-F8 -61°", "delta_e_kcal_per_mol": 0.62}
{"conformer": "4", "shape": "C1-C2-C3-C4 -119°; C2-C3-C4-C5 64°; C3-C4-C5-O6 178°; C4-C5-O6-C7 179°; C5-O6-C7-F8 -61°", "delta_e_kcal_per_mol": 0.70}
{"conformer": "5", "shape": "C1-C2-C3-C4 -109°; C2-C3-C4-C5 -59°; C3-C4-C5-O6 -59°; C4-C5-O6-C7 176°; C5-O6-C7-F8 60°", "delta_e_kcal_per_mol": 0.83}

### CC(=O)N[C@H](CO)OP(=O)(O)O

{"conformer": "1", "shape": "C1-C2-N4-C5 179°; C2-N4-C5-C6 -174°; N4-C5-C6-O7 -40°; C5-C6-O7-H20 -56°; N4-C5-O8-P9 36°; hydrogen bond O7-H···O10 1.85 Å; hydrogen bond O11-H···O3 1.89 Å", "delta_e_kcal_per_mol": 0.00}
{"conformer": "2", "shape": "C1-C2-N4-C5 -169°; C2-N4-C5-C6 -153°; N4-C5-C6-O7 -48°; C5-C6-O7-H20 -165°; N4-C5-O8-P9 -57°; hydrogen bond O11-H···O3 1.78 Å", "delta_e_kcal_per_mol": 2.16}
{"conformer": "3", "shape": "C1-C2-N4-C5 173°; C2-N4-C5-C6 47°; N4-C5-C6-O7 -87°; C5-C6-O7-H20 60°; N4-C5-O8-P9 -174°; hydrogen bond O7-H···O3 1.77 Å; hydrogen bond O12-H···O7 1.73 Å", "delta_e_kcal_per_mol": 2.18}
{"conformer": "4", "shape": "C1-C2-N4-C5 175°; C2-N4-C5-C6 -171°; N4-C5-C6-O7 52°; C5-C6-O7-H20 166°; N4-C5-O8-P9 -132°; hydrogen bond O12-H···O3 1.67 Å", "delta_e_kcal_per_mol": 2.41}
{"conformer": "5", "shape": "C1-C2-N4-C5 -173°; C2-N4-C5-C6 -169°; N4-C5-C6-O7 175°; C5-C6-O7-H20 49°; N4-C5-O8-P9 -118°; hydrogen bond O11-H···O3 1.71 Å", "delta_e_kcal_per_mol": 2.74}

### C=C(C)COC(=N)CCOC

{"conformer": "1", "shape": "C1-C2-C4-O5 -126°; C2-C4-O5-C6 -176°; C4-O5-C6-N7 -2°; O5-C6-C8-C9 157°; C6-C8-C9-O10 68°; hydrogen bond N7-H···O10 2.20 Å", "delta_e_kcal_per_mol": 0.00}
{"conformer": "2", "shape": "C1-C2-C4-O5 124°; C2-C4-O5-C6 176°; C4-O5-C6-N7 0°; O5-C6-C8-C9 -67°; C6-C8-C9-O10 179°", "delta_e_kcal_per_mol": 0.71}
{"conformer": "3", "shape": "C1-C2-C4-O5 -123°; C2-C4-O5-C6 -175°; C4-O5-C6-N7 0°; O5-C6-C8-C9 -108°; C6-C8-C9-O10 -69°", "delta_e_kcal_per_mol": 0.81}
{"conformer": "4", "shape": "C1-C2-C4-O5 2°; C2-C4-O5-C6 -178°; C4-O5-C6-N7 1°; O5-C6-C8-C9 67°; C6-C8-C9-O10 180°", "delta_e_kcal_per_mol": 0.85}

### C[C@H]1C[C@H]2[C@H](C1)[C@@](CO)(CCO)[C@H](Br)N2C(N)=O

{"conformer": "1", "shape": "C5-C7-C8-O9 70°; C7-C8-O9-H31 84°; C5-C7-C10-C11 -177°; C7-C10-C11-O12 80°; C10-C11-O12-H36 -173°; hydrogen bond O9-H···O12 2.02 Å", "delta_e_kcal_per_mol": 0.00}
{"conformer": "2", "shape": "C5-C7-C8-O9 -180°; C7-C8-O9-H31 74°; C5-C7-C10-C11 179°; C7-C10-C11-O12 84°; C10-C11-O12-H36 -70°; hydrogen bond O12-H···O9 1.84 Å", "delta_e_kcal_per_mol": 0.18}
{"conformer": "3", "shape": "C5-C7-C8-O9 69°; C7-C8-O9-H31 83°; C5-C7-C10-C11 -176°; C7-C10-C11-O12 82°; C10-C11-O12-H36 -173°; hydrogen bond O9-H···O12 2.00 Å", "delta_e_kcal_per_mol": 1.29}
{"conformer": "4", "shape": "C5-C7-C8-O9 172°; C7-C8-O9-H31 77°; C5-C7-C10-C11 -71°; C7-C10-C11-O12 63°; C10-C11-O12-H36 70°", "delta_e_kcal_per_mol": 1.55}
{"conformer": "5", "shape": "C5-C7-C8-O9 -50°; C7-C8-O9-H31 -81°; C5-C7-C10-C11 178°; C7-C10-C11-O12 -171°; C10-C11-O12-H36 -180°", "delta_e_kcal_per_mol": 2.55}